Proton affinities, calculated (gas phase, 298.15 K, ±2 kJ/mol)

**CS(=O)(=O)c1nccc([SiH3])n1**

| ion formed | atom | proton affinity (kJ/mol) |
| --- | --- | --- |
| CS(=O)(=O)c1nccc([SiH3])[nH+]1 | N | 896.8 |
| CS(=O)(=O)c1nc([SiH3])cc[nH+]1 | N | 888.2 |
| CS(=O)(=[OH+])c1nccc([SiH3])n1 | O | 844.0 |

**CS(=O)(=O)c1ncccn1**

| ion formed | atom | proton affinity (kJ/mol) |
| --- | --- | --- |
| CS(=O)(=O)c1nccc[nH+]1 | N | 877.8 |
| CS(=O)(=[OH+])c1ncccn1 | O | 837.3 |